Acidities, calculated (gas phase, 298.15 K, from a machine-learned potential, ±0.6 kcal/mol)

**CC(C)(C)C(O)C(=O)OCC(=O)O**

{"ion_formed": "CC(C)(C)C(O)C(=O)OCC(=O)[O-]", "atom": "O", "deprotonation_enthalpy_kcal_per_mol": 329.6}
{"ion_formed": "CC(C)(C)[C-](O)C(=O)OCC(=O)O", "atom": "C", "deprotonation_enthalpy_kcal_per_mol": 347.2}
{"ion_formed": "CC(C)(C)C(O)C(=O)O[CH-]C(=O)O", "atom": "C", "deprotonation_enthalpy_kcal_per_mol": 356.7}
{"ion_formed": "CC(C)(C)C([O-])C(=O)OCC(=O)O", "atom": "O", "deprotonation_enthalpy_kcal_per_mol": 365.2}

**O=C(Nc1ccc2cccnc2c1)c1cnc[nH]1**

{"ion_formed": "O=C(Nc1ccc2cccnc2c1)c1cnc[n-]1", "atom": "N", "deprotonation_enthalpy_kcal_per_mol": 328.1}
{"ion_formed": "O=C([N-]c1ccc2cccnc2c1)c1cnc[nH]1", "atom": "N", "deprotonation_enthalpy_kcal_per_mol": 335.5}

**O=C(Cn1nnnc1N=CC1CCNCS1)c1ccnnc1**

{"ion_formed": "O=C([CH-]n1nnnc1N=CC1CCNCS1)c1ccnnc1", "atom": "C", "deprotonation_enthalpy_kcal_per_mol": 322.7}

**COC(=O)c1cccc(OCNC(C)=O)c1**

{"ion_formed": "COC(=O)c1cccc(OC[N-]C(C)=O)c1", "atom": "N", "deprotonation_enthalpy_kcal_per_mol": 346.8}
{"ion_formed": "[CH2-]C(=O)NCOc1cccc(C(=O)OC)c1", "atom": "C", "deprotonation_enthalpy_kcal_per_mol": 363.5}

**CP(C)C1CCNO1**

{"ion_formed": "CP(C)C1CC[N-]O1", "atom": "N", "deprotonation_enthalpy_kcal_per_mol": 380.0}

**CS(=O)(=O)CC=Cc1cccc(N)c1**

{"ion_formed": "CS(=O)(=O)[CH-]C=Cc1cccc(N)c1", "atom": "C", "deprotonation_enthalpy_kcal_per_mol": 346.5}
{"ion_formed": "CS(=O)(=O)CC=Cc1cccc([NH-])c1", "atom": "N", "deprotonation_enthalpy_kcal_per_mol": 357.4}
{"ion_formed": "[CH2-]S(=O)(=O)CC=Cc1cccc(N)c1", "atom": "C", "deprotonation_enthalpy_kcal_per_mol": 363.0}

**C=Cc1ccncc1CO**

{"ion_formed": "C=Cc1ccncc1C[O-]", "atom": "O", "deprotonation_enthalpy_kcal_per_mol": 364.3}

**COC(=O)c1cocc1C(=O)O**

{"ion_formed": "COC(=O)c1cocc1C(=O)[O-]", "atom": "O", "deprotonation_enthalpy_kcal_per_mol": 340.9}